Tautomers (computed, isolated molecules, 298.15 K, ±1.5 kJ/mol)

tautomer A,tautomer B,ΔH (A to B) (kJ/mol),ΔG (A to B) (kJ/mol)
CCc1cc(O)on1,CCc1cc(=O)o[nH]1,-2,-1
CCc1cc(O)on1,CCC1=NOC(=O)C1,-24,-23